Computed enthalpies of isomers (isolated molecules, 298.15 K)

C16H23BrOS (±0.013 eV)

isomer	relative enthalpy (eV)
C=C[C@@H]1CCCC[C@@H](CCCc2csc(Br)c2)CO1	0.115
C=C[C@@H]1CCCC[C@H](CCCc2csc(Br)c2)CO1	0.000

C11H26N2SSi (±0.03 eV)

isomer	relative enthalpy (eV)
CC(C)[C@@H]1CCC[C@](NN)([Si](C)(C)C)S1	0.113
CNC[Si](C)(C)[C@@H]1CN[C@@](S)(C(C)C)C1	0.000

C13H14N2O2 (±0.012 eV)

isomer	relative enthalpy (eV)
NC/C=C/C=C/C=C\c1ccc([N+](=O)[O-])cc1	0.106
NC/C=C/C=C\C=C/c1ccc([N+](=O)[O-])cc1	0.174
NC/C=C/C=C/C=C/c1ccc([N+](=O)[O-])cc1	0.000
NC/C=C/C=C\C=C\c1ccc([N+](=O)[O-])cc1	0.058

C14H11BrO (±0.03 eV)

isomer	relative enthalpy (eV)
O=C(Cc1ccccc1)c1cccc(Br)c1	0.088
O=C(CBr)c1cccc(-c2ccccc2)c1	0.000

C9H9F3O2 (±0.03 eV)

isomer	relative enthalpy (eV)
OCCc1ccccc1OC(F)(F)F	0.018
CCOc1ccccc1OC(F)(F)F	0.302
C[C@@H](Oc1ccccc1)OC(F)(F)F	0.000

C8H14OS (±0.009 eV)

isomer	relative enthalpy (eV)
C=C(CO/C=C/CC)SC	0.000
C=C(CO/C=C\CC)SC	0.001

C3H3ClN2 (±0.013 eV)

isomer	relative enthalpy (eV)
Clc1ccn[nH]1	0.536
Clc1cnc[nH]1	0.080
N#CC/N=C\Cl	0.787
Clc1ncc[nH]1	0.011
Clc1c[nH]cn1	0.000
Clc1cc[nH]n1	0.476

C12H17F3O5 (±0.013 eV)

isomer	relative enthalpy (eV)
COC(=O)C[C@@]1(C(C)=O)CC[C@]1(CCO)OC(F)(F)F	0.050
COC(=O)C[C@@]1(C(C)=O)CC[C@@]1(CCO)OC(F)(F)F	0.000